Calculated bond dissociation enthalpy by substituent (gas phase, 298.15 K, ±0.03 eV)

substituent: molecule, product, bond dissociation enthalpy (eV)
4-methoxyphenyl: COc1ccc(C(O)C(=O)C[N+](=O)[O-])cc1, COc1ccc([CH]O)cc1 + O=[C]C[N+](=O)[O-], 3.132
H: O=C(CO)C[N+](=O)[O-], O=[C]C[N+](=O)[O-] + [CH2]O, 3.586
ethynyl: C#CC(O)C(=O)C[N+](=O)[O-], C#C[CH]O + O=[C]C[N+](=O)[O-], 2.957
isopropenyl: C=C(C)C(O)C(=O)C[N+](=O)[O-], C=C(C)[CH]O + O=[C]C[N+](=O)[O-], 2.994
cyanomethyl: N#CCC(O)C(=O)C[N+](=O)[O-], N#CC[CH]O + O=[C]C[N+](=O)[O-], 3.534
cyclobutyl: O=C(C[N+](=O)[O-])C(O)C1CCC1, O=[C]C[N+](=O)[O-] + O[CH]C1CCC1, 3.566
2-hydroxyethyl: O=C(C[N+](=O)[O-])C(O)CCO, O=[C]C[N+](=O)[O-] + O[CH]CCO, 3.579

hydroxy: CN(C)C(O)NC(=O)c1ccccc1, CN(C)[C](O)NC(=O)c1ccccc1 + [H], 3.987
ethynyl: C#CC(NC(=O)c1ccccc1)N(C)C, C#C[C](NC(=O)c1ccccc1)N(C)C + [H], 3.609
fluoro: CN(C)C(F)NC(=O)c1ccccc1, CN(C)[C](F)NC(=O)c1ccccc1 + [H], 4.247
mercapto: CN(C)C(S)NC(=O)c1ccccc1, CN(C)[C](S)NC(=O)c1ccccc1 + [H], 3.907
formyl: CN(C)C(C=O)NC(=O)c1ccccc1, CN(C)[C](C=O)NC(=O)c1ccccc1 + [H], 3.447
methoxycarbonyl: COC(=O)C(NC(=O)c1ccccc1)N(C)C, COC(=O)[C](NC(=O)c1ccccc1)N(C)C + [H], 3.573
methylthio: CSC(NC(=O)c1ccccc1)N(C)C, CS[C](NC(=O)c1ccccc1)N(C)C + [H], 3.882
bromo: CN(C)C(Br)NC(=O)c1ccccc1, CN(C)[C](Br)NC(=O)c1ccccc1 + [H], 4.289
acetamido: CC(=O)NC(NC(=O)c1ccccc1)N(C)C, CC(=O)N[C](NC(=O)c1ccccc1)N(C)C + [H], 4.109
isopropyl: CC(C)C(NC(=O)c1ccccc1)N(C)C, CC(C)[C](NC(=O)c1ccccc1)N(C)C + [H], 4.124
chloro: CN(C)C(Cl)NC(=O)c1ccccc1, CN(C)[C](Cl)NC(=O)c1ccccc1 + [H], 4.187
acetoxy: CC(=O)OC(NC(=O)c1ccccc1)N(C)C, CC(=O)O[C](NC(=O)c1ccccc1)N(C)C + [H], 4.230
amino: CN(C)C(N)NC(=O)c1ccccc1, CN(C)[C](N)NC(=O)c1ccccc1 + [H], 3.954
hydroxymethyl: CN(C)C(CO)NC(=O)c1ccccc1, CN(C)[C](CO)NC(=O)c1ccccc1 + [H], 3.943
carbamoyl: CN(C)C(NC(=O)c1ccccc1)C(N)=O, CN(C)[C](NC(=O)c1ccccc1)C(N)=O + [H], 3.762
aminomethyl: CN(C)C(CN)NC(=O)c1ccccc1, CN(C)[C](CN)NC(=O)c1ccccc1 + [H], 4.025
cyano: CN(C)C(C#N)NC(=O)c1ccccc1, CN(C)[C](C#N)NC(=O)c1ccccc1 + [H], 3.674
tert-butyl: CN(C)C(NC(=O)c1ccccc1)C(C)(C)C, CN(C)[C](NC(=O)c1ccccc1)C(C)(C)C + [H], 4.197
methoxy: COC(NC(=O)c1ccccc1)N(C)C, CO[C](NC(=O)c1ccccc1)N(C)C + [H], 4.143
methylsulfonyl: CN(C)C(NC(=O)c1ccccc1)S(C)(=O)=O, CN(C)[C](NC(=O)c1ccccc1)S(C)(=O)=O + [H], 3.875

tert-butyl: CCN1CCOC(C(C)(C)C)C1, CCN1CCO[C](C(C)(C)C)C1 + [H], 4.154
cyclopropyl: CCN1CCOC(C2CC2)C1, CCN1CCO[C](C2CC2)C1 + [H], 4.101
methylsulfonyl: CCN1CCOC(S(C)(=O)=O)C1, CCN1CCO[C](S(C)(=O)=O)C1 + [H], 4.120
acetoxy: CCN1CCOC(OC(C)=O)C1, CCN1CCO[C](OC(C)=O)C1 + [H], 4.298
chloro: CCN1CCOC(Cl)C1, CCN1CCO[C](Cl)C1 + [H], 4.190
bromo: CCN1CCOC(Br)C1, CCN1CCO[C](Br)C1 + [H], 4.284
dimethylamino: CCN1CCOC(N(C)C)C1, CCN1CCO[C](N(C)C)C1 + [H], 4.088
phenyl: CCN1CCOC(c2ccccc2)C1, CCN1CCO[C](c2ccccc2)C1 + [H], 3.849
ethyl: CCC1CN(CC)CCO1, CC[C]1CN(CC)CCO1 + [H], 4.167
mercapto: CCN1CCOC(S)C1, CCN1CCO[C](S)C1 + [H], 4.101
ethynyl: C#CC1CN(CC)CCO1, C#C[C]1CN(CC)CCO1 + [H], 3.750
vinyl: C=CC1CN(CC)CCO1, C=C[C]1CN(CC)CCO1 + [H], 3.614
methylthio: CCN1CCOC(SC)C1, CCN1CCO[C](SC)C1 + [H], 4.031
methyl: CCN1CCOC(C)C1, CCN1CCO[C](C)C1 + [H], 4.157
hydroxymethyl: CCN1CCOC(CO)C1, CCN1CCO[C](CO)C1 + [H], 4.224
isopropyl: CCN1CCOC(C(C)C)C1, CCN1CCO[C](C(C)C)C1 + [H], 4.171
benzyl: CCN1CCOC(Cc2ccccc2)C1, CCN1CCO[C](Cc2ccccc2)C1 + [H], 4.161
methoxy: CCN1CCOC(OC)C1, CCN1CCO[C](OC)C1 + [H], 4.138
acetamido: CCN1CCOC(NC(C)=O)C1, CCN1CCO[C](NC(C)=O)C1 + [H], 4.128
cyano: CCN1CCOC(C#N)C1, CCN1CCO[C](C#N)C1 + [H], 3.847